**Computed bond lengths and angles of CCOCOc1cc(O)ccn1 (gas phase, atoms numbered as in the SMILES, hydrogens last)**

bond     length (Å)
C1-C2    1.508
C2-O3    1.422
O3-C4    1.382
C4-O5    1.425
O5-C6    1.356
C6:C7    1.398
C7:C8    1.381
C8-O9    1.355
C8:C10   1.397
C10:C11  1.378
C11:N12  1.343
N12:C6   1.317
C1-H13   1.089
C1-H14   1.088
C1-H15   1.088
C2-H16   1.092
C2-H17   1.096
C4-H18   1.091
C4-H19   1.084
C7-H20   1.081
O9-H21   0.960
C10-H22  1.079
C11-H23  1.082

angle        value (degrees)
C1-C2-O3     107.8
C2-O3-C4     113.3
O3-C4-O5     112.2
C4-O5-C6     117.0
O5-C6-C7     115.4
O5-C6-N12    119.9
C7-C6-N12    124.7
C6-C7-C8     117.5
C7-C8-O9     122.9
C7-C8-C10    119.4
O9-C8-C10    117.7
C8-C10-C11   117.5
C10-C11-N12  124.5
C11-N12-C6   116.5